# Enthalpies of homolysis of CC(=O)Oc1csc(S(C)(=O)=O)n1, computed (gas phase, 298.15 K, from a machine-learned potential, ±2 kJ/mol)

bond	radicals formed	enthalpy of homolysis (kJ/mol)
C-O	acetyl radical, C[C]=O + CS(=O)(=O)c1nc([O])cs1	308
C-S	CC(=O)Oc1csc([S](=O)=O)n1 + methyl radical, [CH3]	309
C-S	CC(=O)Oc1cs[c]n1 + C[S](=O)=O	328
C-C	methyl radical, [CH3] + CS(=O)(=O)c1nc(O[C]=O)cs1	400
C-H	[CH2]C(=O)Oc1csc(S(C)(=O)=O)n1 + hydrogen atom, [H]	411
C-O	CC([O])=O + CS(=O)(=O)c1n[c]cs1	430
C-H	[CH2]S(=O)(=O)c1nc(OC(C)=O)cs1 + hydrogen atom, [H]	438
C-H	CC(=O)Oc1[c]sc(S(C)(=O)=O)n1 + hydrogen atom, [H]	496